One bond to hydrogen stretched or pressed: computed positions (Å) and forces (kcal/mol/Å, ±0.2); atoms in the order of the SMILES, hydrogens last

molecule	bond	relaxed length (Å)	length (Å)	force on H, away from its neighbour (kcal/mol/Å)	energy above the relaxed shape (kcal/mol)
C=C/C=C(\C(=O)C1CC1)C1CCC1	C2–H16	1.080	1.189	-65.7	3.9
COCC(=N)CC(=O)O	C3–H13	1.099	1.011	81.1	3.3
C#CCC[C@H](CN)C(C)(C)C	C1–H12	1.061	1.166	-72.5	4.2
C[N+](C)([O-])CCc1ccc(C(F)(F)F)cc1	C1–H18	1.085	0.954	152.2	8.7

## C=C/C=C(\C(=O)C1CC1)C1CCC1

atom	x (Å)	y (Å)	z (Å)	Fx (kcal/mol/Å)	Fy (kcal/mol/Å)	Fz (kcal/mol/Å)
C1	-0.836	2.710	3.217	1.4	1.7	-1.7
C2	-0.334	2.230	2.071	33.7	36.6	-34.5
C3	-0.578	0.862	1.652	1.7	1.0	-2.3
C4	-0.128	0.246	0.540	0.1	0.1	-0.1
C5	0.701	0.960	-0.477	-0.5	-0.2	-0.1
O6	0.539	2.140	-0.737	0.3	-0.1	-0.9
C7	1.730	0.165	-1.199	-0.3	0.1	0.0
C8	2.898	0.930	-1.774	0.2	0.7	-0.1
C9	1.847	0.419	-2.691	0.3	-0.1	0.0
C10	-0.431	-1.198	0.273	-0.2	-0.5	0.0
C11	-1.645	-1.873	0.949	0.2	0.0	0.1
C12	-1.863	-2.672	-0.354	-0.2	0.2	0.2
C13	-1.044	-1.595	-1.096	0.3	-0.1	-0.5
H14	-1.453	2.096	3.859	-0.3	-0.7	0.0
H15	-0.646	3.725	3.532	0.0	0.0	0.1
H16	0.324	2.925	1.366	-36.4	-38.5	38.8
H17	-1.167	0.267	2.344	-0.1	0.1	0.5
H18	1.913	-0.842	-0.859	0.0	-0.2	0.1
H19	2.899	1.991	-1.571	0.0	-0.6	0.0
H20	3.856	0.435	-1.760	0.1	-0.1	0.0
H21	1.151	1.139	-3.092	-0.2	0.1	0.0
H22	2.069	-0.434	-3.314	0.1	0.1	0.0
H23	0.455	-1.814	0.448	0.1	0.1	0.1
H24	-1.476	-2.423	1.873	-0.1	0.1	-0.1
H25	-2.448	-1.152	1.100	-0.1	0.0	-0.1
H26	-2.888	-2.841	-0.677	0.3	0.0	0.1
H27	-1.334	-3.623	-0.330	0.0	0.0	0.0
H28	-0.366	-1.911	-1.887	-0.4	0.2	0.2
H29	-1.685	-0.796	-1.469	0.0	-0.1	0.0

## COCC(=N)CC(=O)O

atom	x (Å)	y (Å)	z (Å)	Fx (kcal/mol/Å)	Fy (kcal/mol/Å)	Fz (kcal/mol/Å)
C1	-0.609	2.341	-2.037	0.2	-1.1	0.0
O2	-0.446	1.001	-1.618	0.0	-0.1	-4.2
C3	-0.163	0.907	-0.254	57.0	-29.8	-39.0
C4	0.014	-0.540	0.121	1.7	-0.2	-0.3
N5	-0.051	-1.490	-0.719	-0.2	-0.6	0.0
C6	0.257	-0.798	1.582	-0.3	-0.1	-0.5
C7	0.804	-2.156	2.020	-0.2	-0.5	-0.6
O8	1.249	-2.290	3.128	0.1	0.0	0.4
O9	0.729	-3.159	1.154	0.1	0.4	0.3
H10	-1.448	2.812	-1.519	-0.3	0.5	0.1
H11	0.298	2.921	-1.850	0.2	0.1	0.0
H12	-0.810	2.319	-3.103	-0.1	0.2	0.2
H13	-0.907	1.303	0.305	-60.1	31.9	44.2
H14	0.756	1.452	-0.001	1.9	-0.9	-0.8
H15	-0.238	-1.135	-1.655	0.1	0.0	0.0
H16	0.927	-0.043	1.992	0.0	0.0	0.1
H17	-0.691	-0.670	2.111	0.0	0.1	0.1
H18	0.396	-2.811	0.291	0.0	0.0	0.0

## C#CCC[C@H](CN)C(C)(C)C

atom	x (Å)	y (Å)	z (Å)	Fx (kcal/mol/Å)	Fy (kcal/mol/Å)	Fz (kcal/mol/Å)
C1	0.825	1.860	-3.118	-38.8	34.7	-53.1
C2	1.466	1.300	-2.264	1.0	-0.7	1.3
C3	2.216	0.604	-1.218	-0.3	-0.1	0.0
C4	1.359	-0.414	-0.456	0.5	0.2	0.3
C5	0.169	0.200	0.302	-0.1	-0.6	0.6
C6	0.558	0.479	1.755	-0.3	-0.6	-0.3
N7	1.731	1.356	1.821	0.4	0.3	-0.1
C8	-1.126	-0.648	0.178	0.1	0.2	-0.2
C9	-0.906	-2.089	0.639	-0.4	0.0	0.0
C10	-1.589	-0.647	-1.281	-0.5	-0.1	0.0
C11	-2.259	-0.038	1.009	-0.1	0.4	0.0
H12	0.217	2.405	-3.951	37.7	-33.9	51.8
H13	3.062	0.092	-1.680	0.3	-0.2	-0.1
H14	2.624	1.328	-0.516	0.0	0.1	0.0
H15	1.013	-1.159	-1.170	0.0	0.0	-0.2
H16	2.010	-0.931	0.252	-0.1	0.1	-0.1
H17	-0.066	1.166	-0.162	-0.1	0.4	-0.2
H18	0.829	-0.461	2.240	-0.1	-0.1	0.1
H19	-0.296	0.890	2.297	0.0	0.1	0.2
H20	1.476	2.286	1.511	0.0	-0.1	0.0
H21	2.035	1.452	2.780	0.0	0.1	0.0
H22	-0.150	-2.596	0.040	0.1	0.0	0.0
H23	-0.598	-2.134	1.684	0.1	0.0	0.1
H24	-1.836	-2.653	0.545	0.2	0.1	0.0
H25	-2.508	-1.227	-1.378	0.1	0.0	-0.1
H26	-0.851	-1.079	-1.955	0.1	0.1	0.0
H27	-1.790	0.371	-1.619	0.2	-0.3	0.1
H28	-2.372	1.027	0.798	0.1	-0.2	0.0
H29	-2.097	-0.160	2.079	0.0	0.0	0.1
H30	-3.201	-0.529	0.763	0.0	0.0	0.0

## C[N+](C)([O-])CCc1ccc(C(F)(F)F)cc1

atom	x (Å)	y (Å)	z (Å)	Fx (kcal/mol/Å)	Fy (kcal/mol/Å)	Fz (kcal/mol/Å)
C1	0.099	0.362	-3.891	-87.0	-110.7	-38.1
N2	-0.899	0.205	-2.804	-2.1	-2.5	-0.7
C3	-1.831	-0.894	-3.158	-0.2	0.4	0.7
O4	-1.597	1.371	-2.665	0.9	0.0	-0.3
C5	-0.163	-0.109	-1.534	0.1	0.3	-0.8
C6	-1.100	-0.195	-0.341	0.2	-0.3	0.5
C7	-0.320	-0.071	0.939	-0.6	0.7	-0.5
C8	-0.002	-1.187	1.706	0.6	-0.1	0.5
C9	0.747	-1.062	2.873	-0.6	-0.1	-0.7
C10	1.179	0.192	3.277	0.7	-0.2	0.7
C11	2.019	0.352	4.508	-0.6	0.6	-0.4
F12	1.643	1.416	5.229	0.2	-0.2	0.0
F13	1.955	-0.715	5.309	0.1	-0.1	-0.2
F14	3.313	0.535	4.202	0.0	-0.2	0.2
C15	0.867	1.320	2.521	-0.1	1.1	0.1
C16	0.122	1.186	1.361	0.3	-0.8	0.4
H17	-0.452	0.620	-4.788	-0.9	-2.1	-0.3
H18	0.666	1.089	-3.644	90.7	115.6	39.7
H19	0.669	-0.557	-4.027	-1.4	-0.8	-0.5
H20	-1.299	-1.843	-3.224	0.0	0.0	-0.2
H21	-2.280	-0.630	-4.109	0.0	0.0	0.2
H22	-2.600	-0.927	-2.395	-0.2	-0.1	0.0
H23	0.410	-1.029	-1.674	0.0	-0.1	0.1
H24	0.523	0.726	-1.405	0.0	0.1	0.1
H25	-1.647	-1.138	-0.344	0.0	0.2	-0.1
H26	-1.810	0.625	-0.445	0.0	-0.2	-0.1
H27	-0.346	-2.165	1.396	-0.1	0.0	0.0
H28	0.985	-1.934	3.464	0.0	-0.1	0.2
H29	1.198	2.296	2.849	-0.2	-0.5	-0.2
H30	-0.131	2.061	0.777	-0.1	0.3	-0.3